Computed conformers (isolated molecules, atoms numbered as in the SMILES, hydrogens last, ±0.4 kJ/mol):

CCO[C@@]1(NN)COc2cccnc21:

conformer  shape                                                                                                     ΔE (kJ/mol)
1          C1-C2-O3-C4 179°; C2-O3-C4-N5 61°; O3-C4-N5-N6 45°; C4-N5-N6-H21 93°; hydrogen bond N6-H···O3 2.27 Å      0.00
2          C1-C2-O3-C4 173°; C2-O3-C4-N5 165°; O3-C4-N5-N6 -55°; C4-N5-N6-H21 33°                                    5.16
3          C1-C2-O3-C4 109°; C2-O3-C4-N5 72°; O3-C4-N5-N6 55°; C4-N5-N6-H21 164°                                     6.52
4          C1-C2-O3-C4 175°; C2-O3-C4-N5 173°; O3-C4-N5-N6 -64°; C4-N5-N6-H21 -34°; hydrogen bond N6-H···N13 2.27 Å  9.87
5          C1-C2-O3-C4 -174°; C2-O3-C4-N5 -57°; O3-C4-N5-N6 -49°; C4-N5-N6-H21 -90°                                  10.57

Cc1ccc(CSCB(O)O)cc1:

conformer  shape                                                                                         ΔE (kJ/mol)
1          C4-C5-C6-S7 98°; C5-C6-S7-C8 -62°; C6-S7-C8-B9 82°; S7-C8-B9-O10 20°; C8-B9-O10-H23 -9°       0.00
2          C4-C5-C6-S7 70°; C5-C6-S7-C8 61°; C6-S7-C8-B9 -157°; S7-C8-B9-O10 -151°; C8-B9-O10-H23 -177°  4.47
3          C4-C5-C6-S7 69°; C5-C6-S7-C8 62°; C6-S7-C8-B9 -104°; S7-C8-B9-O10 85°; C8-B9-O10-H23 -3°      9.00
4          C4-C5-C6-S7 -92°; C5-C6-S7-C8 -180°; C6-S7-C8-B9 -160°; S7-C8-B9-O10 30°; C8-B9-O10-H23 -3°   20.15

O=C([SiH3])C(=O)CCl:

conformer  shape                                 ΔE (kJ/mol)
1          O1-C2-C4-O5 180°; C2-C4-C6-Cl7 -180°  0.00
2          O1-C2-C4-O5 -161°; C2-C4-C6-Cl7 73°   0.78